Distorted molecules: computed positions (bohr) and forces (hartree/bohr, ±0.00018); atoms in the order of the SMILES, hydrogens last

## O=C(/C=C/[C@@H](O)C1CCC1)[C@H]1CO1

Energy above the relaxed shape: 0.0374 hartree

{"atoms": ["O", "C", "C", "C", "C", "O", "C", "C", "C", "C", "C", "C", "O", "H", "H", "H", "H", "H", "H", "H", "H", "H", "H", "H", "H", "H", "H"],
 "positions": [[-2.952, 3.483, 4.696], [-0.948, 4.266, 3.571], [0.06, 3.186, 1.222], [-1.234, 1.169, 0.213], [-0.447, -0.131, -2.249], [1.924, 1.011, -3.056], [-0.079, -2.845, -1.709], [0.519, -4.625, -4.014], [-1.407, -6.644, -2.755], [-2.473, -4.568, -1.267], [0.688, 6.132, 4.896], [3.371, 5.8, 5.082], [2.485, 7.408, 3.308], [1.711, 3.793, 0.333], [-3.025, 0.508, 1.013], [-1.727, 0.136, -3.779], [2.466, 0.202, -4.649], [1.347, -3.12, -0.229], [-0.474, -3.859, -5.808], [2.343, -5.051, -4.571], [-2.58, -7.806, -4.081], [-0.157, -7.95, -1.691], [-3.064, -4.911, 0.675], [-4.107, -3.67, -2.113], [-0.424, 7.385, 6.162], [4.167, 4.107, 4.4], [4.251, 6.708, 6.708]],
 "forces": [[0.0619, 0.0292, -0.0408], [-0.042, -0.0325, 0.044], [-0.0544, -0.0497, -0.0025], [0.0079, 0.025, -0.0185], [0.0344, 0.0245, 0.0249], [-0.0014, -0.0134, -0.0137], [-0.001, -0.0445, -0.0091], [-0.0801, 0.0162, -0.015], [0.0492, -0.0288, -0.0409], [-0.0108, 0.038, 0.031], [-0.0461, 0.0225, -0.0022], [0.0224, -0.0053, 0.0444], [-0.0157, 0.0283, -0.0293], [0.0219, 0.0138, -0.0081], [0.0092, 0.0039, 0.0022], [-0.0213, 0.0027, -0.0069], [-0.0103, 0.0089, 0.0224], [-0.0042, 0.0019, -0.0017], [0.0137, -0.0071, 0.0274], [0.0388, -0.0143, -0.0022], [0.0079, 0.0138, 0.0136], [-0.014, 0.006, 0.0009], [0.0049, -0.0028, 0.0022], [-0.003, 0.0005, -0.0095], [0.0158, -0.0113, -0.0055], [0.0121, -0.0193, -0.0047], [0.0041, -0.006, -0.0026]]}

Bond to hydrogen, length, relaxed length, force on H away from its neighbour:
C3–H14 1.971 2.041 0.0262
C4–H15 2.070 2.050 -0.0084
C5–H16 2.013 2.079 0.0192
O6–H17 1.867 1.813 -0.0260
C7–H18 2.074 2.062 -0.0044
C8–H19 2.189 2.064 -0.0312
C8–H20 1.954 2.055 0.0400
C9–H21 2.118 2.053 -0.0205
C9–H22 2.098 2.058 -0.0116
C10–H23 2.059 2.054 0.0011
C10–H24 2.047 2.061 0.0065
C11–H25 2.100 2.045 -0.0184
C12–H26 1.991 2.048 0.0229
C12–H27 2.060 2.045 -0.0029

## CC[C@@H](O)C(=O)C[N+](=O)[O-]

Energy above the relaxed shape: 0.0515 hartree

{"atoms": ["C", "C", "C", "O", "C", "O", "C", "N", "O", "O", "H", "H", "H", "H", "H", "H", "H", "H", "H"],
 "positions": [[0.109, -3.193, -3.409], [-0.9, -1.93, -1.083], [-0.098, 0.958, -1.348], [-1.122, 2.152, -3.401], [-1.095, 2.383, 0.869], [-2.612, 4.001, 0.927], [-0.333, 1.586, 3.648], [2.587, 0.837, 3.687], [4.13, 2.416, 2.916], [2.987, -1.323, 4.11], [-0.691, -5.332, -3.317], [2.261, -3.437, -3.352], [-0.565, -2.397, -5.075], [-0.159, -2.628, 0.641], [-2.864, -1.901, -1.082], [1.962, 1.055, -1.288], [-2.289, 3.474, -3.069], [-0.348, 3.395, 4.772], [-1.254, 0.225, 4.464]],
 "forces": [[0.0183, -0.0931, 0.0365], [0.0339, 0.0531, -0.0269], [-0.0184, 0.0017, 0.0282], [0.013, -0.0172, -0.0499], [0.0352, -0.0497, 0.0685], [-0.0408, 0.0429, -0.0281], [0.1035, 0.1102, -0.0429], [-0.0375, 0.0449, -0.0316], [-0.0145, -0.0089, 0.0133], [0.0182, -0.0445, 0.0157], [0.02, 0.0465, -0.0077], [-0.0318, 0.0092, -0.0042], [-0.0067, 0.0164, -0.0281], [0.0071, -0.0113, 0.0148], [-0.0378, -0.0051, 0.0027], [0.0016, 0.0017, -0.0059], [-0.005, 0.0051, 0.0172], [-0.0048, -0.0214, -0.0125], [-0.0535, -0.0805, 0.041]]}

Bond to hydrogen, length, relaxed length, force on H away from its neighbour:
C1–H11 2.286 2.058 -0.0508
C1–H12 2.167 2.060 -0.0327
C1–H13 1.966 2.056 0.0328
C2–H14 2.002 2.062 0.0193
C2–H15 1.964 2.064 0.0377
C3–H16 2.063 2.070 0.0015
O4–H17 1.794 1.826 0.0102
C7–H18 2.130 2.051 -0.0247
C7–H19 1.835 2.051 0.1048

## O=C(CC(F)(F)F)NCO

Energy above the relaxed shape: 0.1781 hartree

{"atoms": ["O", "C", "C", "C", "F", "F", "F", "N", "C", "O", "H", "H", "H", "H", "H", "H"],
 "positions": [[0.64, -2.462, -2.812], [-0.064, -1.053, -0.733], [-2.645, -0.402, -0.365], [-3.668, 0.324, 1.783], [-6.104, 0.657, 2.061], [-3.427, -1.559, 3.467], [-2.528, 2.543, 2.996], [1.402, 0.328, 0.362], [4.36, 0.047, -0.346], [4.871, 0.843, -2.56], [-3.179, 1.55, -1.644], [-4.163, -1.894, -1.093], [1.207, 1.997, 1.605], [4.522, -2.135, -0.094], [5.559, 1.063, 1.029], [4.246, -0.701, -3.978]],
 "forces": [[-0.0288, 0.0433, 0.0929], [-0.0263, -0.096, -0.1628], [-0.0829, 0.0054, -0.1933], [-0.0343, 0.0357, 0.2056], [-0.0259, 0.0328, -0.0382], [0.0341, -0.0163, 0.0253], [-0.0164, -0.0364, -0.0277], [0.1747, 0.127, 0.1027], [-0.0374, -0.0742, 0.0802], [-0.0054, -0.0382, -0.1427], [0.0206, -0.0553, 0.0196], [0.0407, 0.027, 0.0081], [-0.0171, -0.058, -0.0351], [0.0038, 0.0378, -0.0008], [-0.0167, -0.003, 0.001], [0.0174, 0.0685, 0.0652]]}

Bond to hydrogen, length, relaxed length, force on H away from its neighbour:
C3–H11 2.394 2.060 -0.0602
C3–H12 2.250 2.052 -0.0480
N8–H13 2.090 1.898 -0.0656
C9–H14 2.202 2.058 -0.0373
C9–H15 2.088 2.050 -0.0104
O10–H16 2.188 1.817 -0.0956

## C=C[C@H]1CC[C@@H](F)CC1

Energy above the relaxed shape: 0.2140 hartree

{"atoms": ["C", "C", "C", "C", "C", "C", "F", "C", "C", "H", "H", "H", "H", "H", "H", "H", "H", "H", "H", "H", "H", "H"],
 "positions": [[-5.666, 2.124, -2.372], [-2.845, 1.756, -2.243], [-1.271, 0.715, -0.544], [0.326, -1.405, -1.956], [1.726, -3.119, 0.197], [3.436, -1.641, 1.596], [5.296, -0.63, -0.035], [1.923, 0.512, 3.156], [0.39, 2.144, 1.444], [-6.353, 3.26, -3.624], [-6.698, 1.003, -0.481], [-1.77, 3.068, -3.779], [-2.653, -0.308, 1.288], [-0.951, -2.514, -2.966], [1.681, -0.774, -3.19], [0.695, -4.194, 1.45], [2.912, -4.787, -0.897], [4.488, -2.867, 2.794], [3.379, 1.758, 3.987], [0.851, -0.465, 4.319], [1.651, 3.326, -0.238], [-0.599, 3.486, 1.98]],
 "forces": [[0.1413, -0.1262, 0.1561], [-0.1362, 0.131, -0.108], [0.0298, -0.1171, 0.134], [-0.021, -0.0254, 0.1007], [0.0118, -0.0375, -0.1251], [0.0243, 0.0568, 0.0291], [-0.0106, 0.0066, 0.0084], [0.0907, 0.0344, -0.0842], [0.1099, -0.0704, -0.1733], [-0.05, 0.0619, -0.0731], [0.022, 0.0392, -0.0668], [-0.0246, -0.0336, 0.0291], [0.0259, 0.0093, -0.0582], [-0.0211, -0.0214, -0.0161], [0.0337, 0.026, -0.0255], [-0.0414, -0.0164, 0.0236], [-0.0257, 0.0422, 0.0223], [0.0083, -0.0024, 0.0213], [-0.0105, -0.0119, 0.0087], [-0.0504, -0.0411, 0.0671], [-0.0122, -0.0273, 0.0535], [-0.094, 0.1233, 0.0764]]}

Bond to hydrogen, length, relaxed length, force on H away from its neighbour:
C1–H10 1.825 2.042 0.1075
C1–H11 2.428 2.047 -0.0795
C2–H12 2.288 2.055 -0.0504
C3–H13 2.513 2.070 -0.0605
C4–H14 1.970 2.060 0.0340
C4–H15 1.938 2.065 0.0483
C5–H16 1.946 2.067 0.0462
C5–H17 2.321 2.061 -0.0540
C6–H18 2.011 2.061 0.0185
C8–H19 2.089 2.062 -0.0110
C8–H20 1.859 2.066 0.0926
C9–H21 2.412 2.065 -0.0571
C9–H22 1.751 2.062 0.1710

## Nc1ccc(/N=C/C=C\S)cc1

Energy above the relaxed shape: 0.0233 hartree

{"atoms": ["N", "C", "C", "C", "C", "N", "C", "C", "C", "S", "C", "C", "H", "H", "H", "H", "H", "H", "H", "H", "H", "H"],
 "positions": [[4.489, 6.661, -0.189], [2.962, 4.567, -0.179], [0.581, 4.574, -1.222], [-0.952, 2.521, -1.131], [-0.084, 0.311, -0.004], [-1.852, -1.861, 0.131], [-1.056, -3.959, -0.104], [-2.491, -6.267, 0.022], [-4.986, -6.465, 0.517], [-7.104, -4.116, 1.012], [2.267, 0.304, 1.14], [3.748, 2.416, 0.987], [4.135, 7.993, -1.603], [6.325, 6.343, -0.017], [-0.06, 6.326, -2.189], [-2.899, 2.566, -1.936], [1.009, -4.277, -0.524], [-1.462, -8.037, -0.312], [-5.769, -8.379, 0.543], [-5.394, -2.234, 0.763], [2.885, -1.414, 2.053], [5.585, 2.278, 1.901]],
 "forces": [[-0.0101, 0.0428, -0.0243], [0.0037, 0.0061, -0.0045], [-0.0105, 0.0437, -0.0229], [-0.0322, -0.0203, -0.0061], [-0.0334, -0.0268, 0.0047], [-0.0291, 0.1553, 0.0133], [0.0792, -0.1197, -0.0226], [-0.0043, -0.0165, 0.0011], [0.011, -0.0216, -0.0059], [-0.0154, 0.0105, 0.0045], [-0.0157, -0.0195, -0.0078], [0.0304, -0.0213, 0.0242], [0.0038, -0.0218, 0.0217], [0.0135, -0.0041, 0.0018], [0.0033, -0.0146, 0.0087], [0.0201, -0.0004, 0.007], [-0.0131, 0.0005, 0.0037], [-0.0037, 0.0102, 0.0023], [-0.0009, 0.0086, 0.0011], [0.0006, 0.0003, 0.0001], [0.0039, 0.002, 0.0029], [-0.001, 0.0068, -0.003]]}

Bond to hydrogen, length, relaxed length, force on H away from its neighbour:
N1–H13 1.975 1.901 -0.0309
N1–H14 1.871 1.901 0.0141
C3–H15 2.101 2.046 -0.0172
C4–H16 2.107 2.045 -0.0213
C7–H17 2.131 2.065 -0.0135
C8–H18 2.074 2.043 -0.0109
C9–H19 2.068 2.045 -0.0076
S10–H20 2.555 2.561 0.0006
C11–H21 2.041 2.045 0.0008
C12–H22 2.056 2.046 -0.0027

## C=Cc1ccc(Oc2ccccc2)cc1

Energy above the relaxed shape: 0.0816 hartree

{"atoms": ["C", "C", "C", "C", "C", "C", "O", "C", "C", "C", "C", "C", "C", "C", "C", "H", "H", "H", "H", "H", "H", "H", "H", "H", "H", "H", "H"],
 "positions": [[1.219, 8.842, 2.876], [-0.775, 7.809, 1.68], [-0.833, 5.182, 0.55], [1.2, 3.846, 0.475], [0.873, 1.15, -0.641], [-1.288, 0.507, -1.496], [-1.572, -1.958, -2.649], [-0.317, -3.902, -1.541], [0.591, -5.62, -3.295], [1.809, -7.942, -2.254], [1.962, -8.251, 0.216], [0.883, -6.554, 1.961], [-0.301, -4.375, 1.114], [-3.388, 1.981, -1.512], [-3.13, 4.44, -0.625], [1.183, 10.649, 3.584], [2.899, 7.901, 3.226], [-2.437, 8.926, 1.176], [3.04, 4.254, 1.186], [2.566, 0.065, -0.476], [0.497, -5.238, -5.31], [2.516, -8.921, -3.718], [2.67, -10.046, 1.0], [1.034, -6.872, 4.006], [-1.158, -3.027, 2.33], [-5.292, 1.452, -2.276], [-4.855, 5.873, -0.56]],
 "forces": [[-0.0376, -0.022, -0.0201], [0.0071, -0.0061, -0.0135], [-0.0646, 0.0979, 0.0093], [0.0418, -0.1398, -0.0358], [0.1066, 0.1083, 0.0703], [-0.056, -0.0957, -0.0508], [-0.0103, 0.0418, 0.0176], [-0.0064, -0.0198, -0.0097], [0.027, -0.0365, 0.0445], [-0.0517, 0.1045, -0.0449], [0.0019, -0.0365, 0.0639], [-0.0019, 0.0135, 0.0036], [0.0134, -0.0089, -0.0275], [-0.0586, 0.0537, -0.0083], [-0.0358, 0.0094, 0.0124], [-0.006, 0.0415, 0.0118], [0.0274, -0.0235, 0.0047], [0.0046, 0.0002, 0.0098], [0.0048, 0.0082, 0.0049], [0.0009, -0.0134, -0.0081], [-0.0003, -0.0015, 0.0057], [0.0289, -0.0525, -0.0355], [0.0031, 0.0122, -0.0054], [-0.0021, -0.0024, -0.0121], [-0.004, 0.0071, 0.0103], [0.0275, -0.0035, 0.0062], [0.0402, -0.0362, -0.0032]]}

Bond to hydrogen, length, relaxed length, force on H away from its neighbour:
C1–H16 1.941 2.040 0.0430
C1–H17 1.957 2.043 0.0357
C2–H18 2.065 2.050 -0.0060
C4–H19 2.014 2.042 0.0078
C5–H20 2.018 2.042 0.0073
C9–H21 2.053 2.041 -0.0059
C10–H22 1.898 2.042 0.0652
C11–H23 2.083 2.041 -0.0115
C12–H24 2.075 2.043 -0.0117
C13–H25 2.008 2.042 0.0127
C14–H26 2.119 2.042 -0.0261
C15–H27 2.244 2.045 -0.0541

## FC(F)(F)[SiH2]CS

Energy above the relaxed shape: 0.0570 hartree

{"atoms": ["F", "C", "F", "F", "Si", "C", "S", "H", "H", "H", "H", "H"],
 "positions": [[2.954, 3.053, -0.524], [1.412, 2.748, 1.531], [3.106, 3.276, 3.706], [-0.449, 4.491, 1.387], [0.347, -0.963, 1.219], [-1.734, -0.923, -1.656], [-2.517, -4.175, -2.4], [-1.313, -0.877, 3.265], [2.439, -2.333, 1.39], [-0.82, -0.353, -3.222], [-3.494, 0.205, -1.932], [-0.365, -5.237, -2.064]],
 "forces": [[-0.0071, 0.0129, 0.0099], [0.0359, -0.0243, 0.0114], [-0.0476, -0.0053, -0.0473], [0.0241, -0.0134, 0.0098], [-0.0661, 0.103, -0.0082], [-0.0191, -0.0181, 0.0223], [-0.0437, 0.0001, -0.0025], [-0.0175, -0.0153, 0.0299], [0.0561, -0.0426, -0.0025], [0.0443, 0.0235, -0.0526], [0.009, -0.0106, 0.0253], [0.0317, -0.01, 0.0043]]}

Bond to hydrogen, length, relaxed length, force on H away from its neighbour:
Si5–H8 2.636 2.776 0.0337
Si5–H9 2.507 2.781 0.0699
C6–H10 1.901 2.056 0.0717
C6–H11 2.109 2.059 -0.0165
S7–H12 2.423 2.530 0.0331

## C=C/C=C(/C)C(=O)c1ccco1

Energy above the relaxed shape: 0.0594 hartree

{"atoms": ["C", "C", "C", "C", "C", "C", "O", "C", "C", "C", "C", "O", "H", "H", "H", "H", "H", "H", "H", "H", "H", "H"],
 "positions": [[-2.22, 3.803, 4.44], [-1.581, 2.719, 2.249], [0.549, 3.196, 0.754], [1.19, 2.111, -1.423], [3.424, 2.948, -2.957], [-0.301, 0.047, -2.718], [-1.173, 0.384, -4.832], [-0.743, -2.473, -1.341], [0.381, -3.128, 0.972], [-0.525, -5.689, 1.126], [-1.763, -6.2, -0.873], [-2.144, -4.059, -2.546], [-0.873, 5.28, 5.124], [-3.879, 3.37, 5.522], [-3.073, 1.079, 1.435], [1.651, 4.775, 1.406], [2.882, 3.471, -4.686], [4.812, 1.413, -3.202], [4.373, 4.527, -2.121], [1.53, -2.09, 2.185], [-0.12, -6.972, 2.728], [-2.877, -7.851, -1.465]],
 "forces": [[0.0314, 0.0237, 0.0002], [-0.0863, -0.0703, -0.0086], [0.0149, 0.016, -0.0041], [0.0078, -0.0146, -0.0186], [0.0232, -0.0291, 0.0589], [-0.0197, -0.0132, 0.008], [0.01, -0.0023, 0.0124], [0.0595, 0.1186, 0.0169], [-0.0501, -0.0282, -0.0645], [0.063, 0.0086, 0.0956], [-0.0939, -0.0393, -0.0998], [0.0125, -0.0722, 0.0382], [-0.0168, -0.0126, 0.0006], [-0.0023, -0.0013, -0.0003], [0.0429, 0.0467, 0.0229], [0.0098, 0.0043, 0.0007], [-0.0246, 0.019, -0.0708], [-0.0054, 0.0037, 0.003], [0.0053, 0.008, 0.0092], [0.0137, 0.0157, 0.0133], [-0.0057, 0.0071, -0.018], [0.0109, 0.0117, 0.0049]]}

Bond to hydrogen, length, relaxed length, force on H away from its neighbour:
C1–H13 2.113 2.046 -0.0193
C1–H14 2.027 2.040 0.0020
C2–H15 2.362 2.045 -0.0674
C3–H16 2.033 2.053 0.0089
C5–H17 1.886 2.059 0.0772
C5–H18 2.084 2.063 -0.0067
C5–H19 2.023 2.055 0.0125
C9–H20 1.967 2.032 0.0245
C10–H21 2.092 2.033 -0.0192
C11–H22 2.078 2.030 -0.0165